Relaxed molecules: computed positions (bohr); atoms in the order of the SMILES, hydrogens last

N1: at (0.184, 6.503, -0.316)
C2: at (0.473, 5.356, 2.179)
C3: at (-0.878, 2.833, 2.252)
C4: at (0.288, 0.879, 0.534)
O5: at (2.200, 1.291, -0.678)
C6: at (-1.026, -1.591, 0.423)
C7: at (-0.079, -3.413, -1.027)
O8: at (-1.265, -5.711, -1.174)
C9: at (-0.090, -7.478, -2.609)
F10: at (-1.486, -9.531, -2.573)
F11: at (0.188, -6.717, -4.991)
F12: at (2.199, -8.027, -1.727)
H13: at (1.290, 5.561, -1.558)
H14: at (0.799, 8.311, -0.284)
H15: at (-0.396, 6.603, 3.566)
H16: at (2.447, 5.080, 2.734)
H17: at (-0.885, 2.043, 4.165)
H18: at (-2.854, 3.066, 1.700)
H19: at (-2.727, -1.897, 1.512)
H20: at (1.622, -3.165, -2.132)

Bonds of each atom but hydrogen, with their lengths:
N1: C2 2.761, H13 1.911, H14 1.910
C2: N1 2.761, C3 2.863, H15 2.058, H16 2.069
C3: C2 2.863, C4 2.851, H17 2.070, H18 2.065
C4: C3 2.851, O5 2.301, C6 2.800
O5: C4 2.301
C6: C4 2.800, C7 2.514, H19 2.043
C7: C6 2.514, O8 2.590, H20 2.044
O8: C7 2.590, C9 2.562
C9: O8 2.562, F10 2.483, F11 2.516, F12 2.514
F10: C9 2.483
F11: C9 2.516
F12: C9 2.514

Double bonds: C4=O5, C6=C7

SMILES: NCCC(=O)/C=C/OC(F)(F)F


C1: at (3.768, 8.315, 0.996)
O2: at (1.327, 7.266, 0.658)
C3: at (1.159, 4.729, 0.454)
C4: at (-1.290, 3.772, 0.128)
C5: at (-1.656, 1.203, -0.096)
C6: at (0.380, -0.517, -0.011)
B7: at (0.033, -3.382, -0.251)
C8: at (-2.629, -4.652, -0.612)
C9: at (-2.560, -7.541, -0.794)
C10: at (-5.074, -8.647, -1.118)
N11: at (-7.083, -9.469, -1.372)
C12: at (2.799, 0.506, 0.315)
C13: at (3.218, 3.089, 0.548)
H14: at (4.987, 7.884, -0.609)
H15: at (4.638, 7.619, 2.730)
H16: at (3.495, 10.341, 1.127)
H17: at (-2.847, 5.091, 0.062)
H18: at (-3.560, 0.499, -0.346)
H19: at (1.882, -4.687, -0.158)
H20: at (-3.528, -3.876, -2.305)
H21: at (-3.869, -4.088, 0.945)
H22: at (-1.389, -8.136, -2.379)
H23: at (-1.718, -8.351, 0.903)
H24: at (4.402, -0.762, 0.389)
H25: at (5.115, 3.793, 0.794)

Bonds of each atom but hydrogen, with their lengths:
C1: O2 2.678, H14 2.061, H15 2.061, H16 2.049
O2: C1 2.678, C3 2.551
C3: O2 2.551, C4 2.649, C13 2.634
C4: C3 2.649, C5 2.605, H17 2.042
C5: C4 2.605, C6 2.667, H18 2.045
C6: C5 2.667, B7 2.896, C12 2.647
B7: C6 2.896, C8 2.971, H19 2.265
C8: B7 2.971, C9 2.896, H20 2.068, H21 2.069
C9: C8 2.896, C10 2.766, H22 2.059, H23 2.060
C10: C9 2.766, N11 2.185
N11: C10 2.185
C12: C6 2.647, C13 2.627, H24 2.045
C13: C3 2.634, C12 2.627, H25 2.038

Triple bond: C10#N11
Aromatic bonds: C3:C4, C3:C13, C4:C5, C5:C6, C6:C12, C12:C13

SMILES: COc1ccc(BCCC#N)cc1


N1: at (7.359, -2.797, 2.551)
C2: at (5.289, -3.361, 2.136)
C3: at (2.664, -4.064, 1.597)
C4: at (1.328, -2.099, 0.012)
C5: at (1.700, -2.017, -2.593)
C6: at (0.488, -0.198, -4.046)
C7: at (-1.103, 1.550, -2.900)
C8: at (-1.503, 1.505, -0.290)
B9: at (-3.279, 3.470, 1.009)
O10: at (-3.587, 3.308, 3.568)
O11: at (-4.421, 5.239, -0.482)
C12: at (-0.267, -0.342, 1.141)
H13: at (1.689, -4.323, 3.391)
H14: at (2.682, -5.885, 0.634)
H15: at (2.947, -3.373, -3.482)
H16: at (0.786, -0.146, -6.066)
H17: at (-2.047, 2.967, -4.031)
H18: at (-4.674, 4.552, 4.302)
H19: at (-5.492, 6.413, 0.380)
H20: at (-0.559, -0.395, 3.165)

Bonds of each atom but hydrogen, with their lengths:
N1: C2 2.185
C2: N1 2.185, C3 2.770
C3: C2 2.770, C4 2.856, H13 2.058, H14 2.060
C4: C3 2.856, C5 2.633, C12 2.628
C5: C4 2.633, C6 2.625, H15 2.045
C6: C5 2.625, C7 2.627, H16 2.043
C7: C6 2.627, C8 2.641, H17 2.044
C8: C7 2.641, B9 2.950, C12 2.643
B9: C8 2.950, O10 2.583, O11 2.580
O10: B9 2.583, H18 1.808
O11: B9 2.580, H19 1.808
C12: C4 2.628, C8 2.643, H20 2.046

Triple bond: N1#C2
Aromatic bonds: C4:C5, C4:C12, C5:C6, C6:C7, C7:C8, C8:C12

SMILES: N#CCc1cccc(B(O)O)c1


C1: at (-7.435, 1.163, -1.699)
C2: at (-6.490, -0.119, -0.069)
C3: at (-5.478, -1.616, 1.927)
N4: at (-3.231, -2.519, 2.057)
O5: at (-1.869, -1.844, -0.104)
C6: at (0.629, -2.602, 0.011)
O7: at (1.534, -3.752, 1.729)
C8: at (1.963, -1.628, -2.272)
P9: at (3.599, 1.447, -1.723)
C10: at (5.734, 0.562, 0.857)
C11: at (1.188, 3.163, 0.094)
H12: at (-8.251, 2.288, -3.149)
H13: at (-6.660, -2.070, 3.529)
H14: at (0.643, -1.362, -3.827)
H15: at (3.409, -2.982, -2.822)
H16: at (6.594, 2.285, 1.588)
H17: at (4.766, -0.418, 2.387)
H18: at (7.237, -0.640, 0.133)
H19: at (-0.498, 3.431, -1.053)
H20: at (0.666, 2.198, 1.838)
H21: at (1.951, 5.015, 0.564)

Bonds of each atom but hydrogen, with their lengths:
C1: C2 2.279, H12 2.008
C2: C1 2.279, C3 2.692
C3: C2 2.692, N4 2.425, H13 2.042
N4: C3 2.425, O5 2.642
O5: N4 2.642, C6 2.613
C6: O5 2.613, O7 2.257, C8 2.818
O7: C6 2.257
C8: C6 2.818, P9 3.526, H14 2.057, H15 2.056
P9: C8 3.526, C10 3.464, C11 3.473
C10: P9 3.464, H16 2.060, H17 2.059, H18 2.056
C11: P9 3.473, H19 2.057, H20 2.060, H21 2.057

Double bonds: C3=N4, C6=O7
Triple bond: C1#C2

SMILES: C#C/C=N\OC(=O)CP(C)C


C1: at (-0.315, -6.140, 0.841)
C2: at (-1.624, -4.080, 2.306)
O3: at (-3.885, -4.096, 2.659)
C4: at (0.039, -1.988, 3.367)
C5: at (1.803, -0.878, 1.455)
C6: at (4.318, -1.122, 1.437)
C7: at (5.499, 0.082, -0.850)
C8: at (3.343, 1.739, -1.870)
C9: at (0.882, 0.571, -0.838)
C10: at (-1.132, 2.542, -0.322)
C11: at (-2.036, 4.174, -2.573)
C12: at (-4.710, 4.138, -1.413)
C13: at (-3.925, 1.760, 0.082)
H14: at (0.511, -5.359, -0.877)
H15: at (1.241, -6.920, 1.945)
H16: at (-1.660, -7.615, 0.365)
H17: at (-1.213, -0.565, 4.171)
H18: at (1.147, -2.814, 4.904)
H19: at (5.386, -2.142, 2.851)
H20: at (6.057, -1.371, -2.211)
H21: at (7.192, 1.169, -0.408)
H22: at (3.527, 3.642, -1.088)
H23: at (3.344, 1.908, -3.920)
H24: at (0.098, -0.774, -2.215)
H25: at (-0.513, 3.773, 1.221)
H26: at (-1.124, 5.990, -2.891)
H27: at (-1.974, 3.072, -4.316)
H28: at (-4.996, 5.744, -0.159)
H29: at (-6.314, 3.989, -2.690)
H30: at (-4.355, 0.042, -0.972)
H31: at (-4.618, 1.534, 2.003)

Bonds of each atom but hydrogen, with their lengths:
C1: C2 2.847, H14 2.060, H15 2.061, H16 2.052
C2: C1 2.847, O3 2.288, C4 2.875
O3: C2 2.288
C4: C2 2.875, C5 2.828, H17 2.059, H18 2.067
C5: C4 2.828, C6 2.527, C9 2.865
C6: C5 2.527, C7 2.842, H19 2.045
C7: C6 2.842, C8 2.904, H20 2.068, H21 2.060
C8: C7 2.904, C9 2.913, H22 2.066, H23 2.057
C9: C5 2.865, C8 2.913, C10 2.865, H24 2.078
C10: C9 2.865, C11 2.924, C13 2.928, H25 2.069
C11: C10 2.924, C12 2.915, H26 2.057, H27 2.063
C12: C11 2.915, C13 2.917, H28 2.058, H29 2.056
C13: C10 2.928, C12 2.917, H30 2.061, H31 2.055

Double bonds: C2=O3, C5=C6

SMILES: CC(=O)CC1=CCC[C@@H]1C1CCC1


C1: at (-4.027, -2.950, -5.807)
C2: at (-2.541, -0.983, -5.236)
C3: at (-2.054, 1.059, -7.148)
C4: at (-1.356, -0.708, -2.718)
C5: at (-0.889, -2.804, -1.172)
C6: at (0.184, -2.528, 1.192)
C7: at (0.849, -0.139, 2.102)
N8: at (1.928, -0.027, 4.527)
C9: at (2.743, 2.048, 5.842)
C10: at (3.903, 1.433, 8.377)
O11: at (2.611, 4.200, 5.054)
C12: at (0.435, 1.971, 0.587)
C13: at (-0.642, 1.656, -1.792)
H14: at (-4.483, -4.397, -4.441)
H15: at (-4.847, -3.130, -7.668)
H16: at (-2.935, 2.836, -6.583)
H17: at (-0.035, 1.416, -7.354)
H18: at (-2.824, 0.529, -8.978)
H19: at (-1.336, -4.681, -1.844)
H20: at (0.534, -4.182, 2.346)
H21: at (2.129, -1.700, 5.399)
H22: at (5.942, 1.260, 8.146)
H23: at (3.531, 2.993, 9.656)
H24: at (3.182, -0.315, 9.188)
H25: at (0.944, 3.821, 1.263)
H26: at (-0.949, 3.322, -2.931)

Bonds of each atom but hydrogen, with their lengths:
C1: C2 2.530, H14 2.041, H15 2.042
C2: C1 2.530, C3 2.839, C4 2.796
C3: C2 2.839, H16 2.062, H17 2.061, H18 2.055
C4: C2 2.796, C5 2.646, C13 2.637
C5: C4 2.646, C6 2.611, H19 2.043
C6: C5 2.611, C7 2.642, H20 2.047
C7: C6 2.642, N8 2.657, C12 2.630
N8: C7 2.657, C9 2.588, H21 1.897
C9: N8 2.588, C10 2.855, O11 2.296
C10: C9 2.855, H22 2.059, H23 2.051, H24 2.057
O11: C9 2.296
C12: C7 2.630, C13 2.630, H25 2.034
C13: C4 2.637, C12 2.630, H26 2.041

Double bonds: C1=C2, C9=O11
Aromatic bonds: C4:C5, C4:C13, C5:C6, C6:C7, C7:C12, C12:C13

SMILES: C=C(C)c1ccc(NC(C)=O)cc1


N1: at (-4.495, 4.339, 3.395)
C2: at (-5.247, 1.686, 3.532)
C3: at (-2.926, 0.011, 3.627)
C4: at (-1.393, 0.069, 1.204)
O5: at (-2.115, 1.291, -0.620)
C6: at (0.928, -1.436, 1.278)
C7: at (2.617, -1.719, -0.617)
O8: at (4.706, -3.171, -0.316)
C9: at (2.472, -0.580, -3.133)
C10: at (4.895, 0.146, -4.468)
C11: at (3.426, -2.078, -5.378)
H12: at (-6.021, 5.466, 3.605)
H13: at (-3.791, 4.678, 1.649)
H14: at (-6.438, 1.091, 1.949)
H15: at (-6.328, 1.414, 5.264)
H16: at (-3.453, -1.954, 3.986)
H17: at (-1.700, 0.599, 5.182)
H18: at (1.303, -2.409, 3.043)
H19: at (4.701, -3.865, 1.361)
H20: at (0.845, 0.604, -3.411)
H21: at (4.840, 1.867, -5.557)
H22: at (6.639, -0.225, -3.481)
H23: at (4.192, -3.927, -4.996)
H24: at (2.348, -1.900, -7.100)

Bonds of each atom but hydrogen, with their lengths:
N1: C2 2.761, H12 1.909, H13 1.913
C2: N1 2.761, C3 2.864, H14 2.068, H15 2.060
C3: C2 2.864, C4 2.868, H16 2.066, H17 2.066
C4: C3 2.868, O5 2.311, C6 2.767
O5: C4 2.311
C6: C4 2.767, C7 2.554, H18 2.050
C7: C6 2.554, O8 2.562, C9 2.766
O8: C7 2.562, H19 1.815
C9: C7 2.766, C10 2.860, C11 2.863, H20 2.031
C10: C9 2.860, C11 2.816, H21 2.037, H22 2.038
C11: C9 2.863, C10 2.816, H23 2.038, H24 2.039

Double bonds: C4=O5, C6=C7

SMILES: NCCC(=O)/C=C(/O)C1CC1


C1: at (-3.597, 1.982, 0.571)
O2: at (-0.944, 1.811, 0.184)
C3: at (0.016, -0.640, -0.013)
O4: at (-0.406, -2.097, 2.140)
C5: at (-1.192, -2.167, -2.133)
F6: at (-1.107, -0.826, -4.365)
C7: at (2.816, -0.253, -0.583)
N8: at (4.006, 1.374, 1.386)
O9: at (3.714, 0.725, 3.599)
O10: at (5.217, 3.196, 0.703)
H11: at (-3.966, 3.921, 1.123)
H12: at (-4.624, 1.567, -1.167)
H13: at (-4.206, 0.711, 2.071)
H14: at (0.714, -1.456, 3.435)
H15: at (-0.180, -3.940, -2.385)
H16: at (-3.153, -2.564, -1.662)
H17: at (3.075, 0.704, -2.375)
H18: at (3.814, -2.047, -0.527)

Bonds of each atom but hydrogen, with their lengths:
C1: O2 2.687, H11 2.050, H12 2.061, H13 2.058
O2: C1 2.687, C3 2.640
C3: O2 2.640, O4 2.634, C5 2.878, C7 2.884
O4: C3 2.634, H14 1.828
C5: C3 2.878, F6 2.605, H15 2.057, H16 2.055
F6: C5 2.605
C7: C3 2.884, N8 2.818, H17 2.048, H18 2.054
N8: C7 2.818, O9 2.325, O10 2.292
O9: N8 2.325
O10: N8 2.292

Double bond: N8=O9

SMILES: CO[C@@](O)(CF)C[N+](=O)[O-]